## Isomers (computed, isolated molecules, 298.15 K)

### C9H9NO4 (±0.2 kcal/mol)

| isomer | enthalpy above the lowest of these (kcal/mol) |
| --- | --- |
| CC(=O)OCC(=O)/N=C/c1ccco1 | 0.0 |
| CC(=O)OCC(=O)/N=C\c1ccco1 | 0.5 |

### C11H16N6O (±0.3 kcal/mol)

| isomer | enthalpy above the lowest of these (kcal/mol) |
| --- | --- |
| C[C@H](CNCc1ccc[nH]1)n1cnnc1/C=N\O | 0.0 |
| C[C@H](CNCc1ccc[nH]1)n1cnnc1/C=N/O | 1.0 |

### C15H20FN3O (±0.9 kcal/mol)

| isomer | enthalpy above the lowest of these (kcal/mol) |
| --- | --- |
| CC(=O)[C@H]1C[C@@H]2[C@H](CN1)NCN2Cc1cccc(F)c1 | 0.0 |
| CN(C)[C@H]1CCC[C@@H](F)[C@@H]1OCc1ccc(C#N)nc1 | 10.3 |